**Bonds broken and formed (calculated, isolated molecules, 298.15 K, bond dissociation enthalpies in kcal/mol, from a machine-learned potential, ±0.6 kcal/mol)**

OCc1cccc(CCC(F)(F)F)c1 + S (hydrogen sulfide) -> OCS + FC(F)(F)CCc1ccccc1; broken C-C in OCc1cccc(CCC(F)(F)F)c1 98.6, S-H in S (hydrogen sulfide) 90.9; formed C-S in OCS 72.8, C-H in FC(F)(F)CCc1ccccc1 112.7; ΔH 189.5 - 185.5 = 4.0 kcal/mol

OCc1cccc(CCC2CC2)c1 + OO (hydrogen peroxide) -> OCC1CC1 (hydroxymethylcyclopropane) + OCc1cccc(CO)c1; broken C-C in OCc1cccc(CCC2CC2)c1 75.0, O-O in OO (hydrogen peroxide) 50.1; formed C-O in OCC1CC1 (hydroxymethylcyclopropane) 91.9, C-O in OCc1cccc(CO)c1 81.1; ΔH 125.1 - 173.0 = -47.9 kcal/mol

OCc1cccc(CCCl)c1 + C (methane) -> CC(Cl)Cc1cccc(CO)c1 + [H][H] (hydrogen); broken C-H in OCc1cccc(CCCl)c1 98.0, C-H in C (methane) 104.7; formed C-C in CC(Cl)Cc1cccc(CO)c1 89.4, H-H in [H][H] (hydrogen) 104.1; ΔH 202.7 - 193.5 = 9.2 kcal/mol

Oc1cccc(CCC(F)(F)F)c1 + OO (hydrogen peroxide) -> OCc1cccc(O)c1 + OCC(F)(F)F; broken C-C in Oc1cccc(CCC(F)(F)F)c1 81.0, O-O in OO (hydrogen peroxide) 50.1; formed C-O in OCc1cccc(O)c1 81.6, C-O in OCC(F)(F)F 95.1; ΔH 131.1 - 176.7 = -45.6 kcal/mol

Oc1cccc(CCCc2ccccc2)c1 + BrBr (bromine) -> Oc1cccc(Br)c1 + BrCCCc1ccccc1; broken C-C in Oc1cccc(CCCc2ccccc2)c1 103.8, Br-Br in BrBr (bromine) 46.0; formed C-Br in Oc1cccc(Br)c1 82.0, C-Br in BrCCCc1ccccc1 72.4; ΔH 149.8 - 154.4 = -4.6 kcal/mol